Torsional profiles (calculated, gas phase, the rest relaxed at each angle, atoms numbered as in the SMILES, hydrogens last, ±0.4 kJ/mol)

O=C=CC[SiH3]:

C2-C3-C4-Si5 angle (degrees),torsional energy (kJ/mol)
-165,4
-150,2
-135,1
-120,0
-105,0
-90,2
-75,3
-60,4
-45,4
-30,3
-15,3
0,3
15,3
30,3
45,4
60,4
75,3
90,2
105,0
120,0
135,1
150,2
165,4
180,5

O=C1C=CC(=O)C(C(F)(F)F)=C1:

C5-C7-C8-F9 angle (degrees),torsional energy (kJ/mol)
-165,3
-150,8
-135,14
-120,16
-105,13
-90,8
-75,2
-60,0
-45,3
-30,8
-15,14
0,16
15,14
30,8
45,3
60,0
75,2
90,8
105,13
120,16
135,14
150,8
165,3
180,0

O/C=C/C(F)(F)F:

C2-C3-C4-F5 angle (degrees),torsional energy (kJ/mol)
-165,7
-150,3
-135,1
-120,0
-105,1
-90,4
-75,7
-60,8
-45,7
-30,4
-15,1
0,0
15,1
30,4
45,7
60,8
75,7
90,4
105,1
120,0
135,1
150,3
165,7
180,8

N=C(O)CBr:

N1-C2-C4-Br5 angle (degrees),torsional energy (kJ/mol)
-165,16
-150,12
-135,9
-120,7
-105,6
-90,7
-75,9
-60,9
-45,6
-30,3
-15,1
0,0
15,1
30,3
45,6
60,9
75,9
90,7
105,6
120,7
135,9
150,12
165,16
180,17

CC(C)/C=C/C1CC1:

C1-C2-C4-C5 angle (degrees),torsional energy (kJ/mol)
-165,7
-150,4
-135,1
-120,0
-105,1
-90,3
-75,7
-60,9
-45,9
-30,5
-15,2
0,2
15,2
30,5
45,9
60,9
75,7
90,3
105,1
120,0
135,1
150,4
165,7
180,9

O=C=C/C=C/C(F)(F)F:

C2-C3-C4-C5 angle (degrees),torsional energy (kJ/mol)
-165,2
-150,7
-135,14
-120,22
-105,28
-90,28
-75,23
-60,17
-45,12
-30,9
-15,7
0,6
15,7
30,9
45,12
60,17
75,23
90,28
105,28
120,22
135,14
150,7
165,2
180,0